Computed enthalpies of homolysis (gas phase, 298.15 K, from a machine-learned potential, ±0.5 kcal/mol)

Oc1ccnc(Cl)c1

bond,radicals formed,enthalpy of homolysis (kcal/mol)
C-O,[OH] + Clc1c[c]ccn1,112.9
C-Cl,Oc1c[c]ncc1 + [Cl],92.8
O-H,[O]c1ccnc(Cl)c1 + [H],95.6
C-H,Oc1[c]cnc(Cl)c1 + [H],115.0
C-H,Oc1c[c]nc(Cl)c1 + [H],108.5
C-H,Oc1[c]c(Cl)ncc1 + [H],115.1

CN(C)COCN

bond,radicals formed,enthalpy of homolysis (kcal/mol)
C-N,[CH3] + C[N]COCN,79.7
C-N,C[N]C + [CH2]OCN,80.0
C-O,[CH2]N(C)C + NC[O],81.0
C-O,CN(C)C[O] + [CH2]N,83.3
C-N,[CH2]OCN(C)C + [NH2],87.7
C-H,[CH2]N(C)COCN + [H],93.8
C-H,CN(C)[CH]OCN + [H],94.1
C-H,CN(C)CO[CH]N + [H],95.8
N-H,CN(C)COC[NH] + [H],102.6

C=CCCP(C)(C)=O

bond,radicals formed,enthalpy of homolysis (kcal/mol)
C-C,[CH]=C + [CH2]CP(C)(C)=O,99.4
C-C,[CH2]C=C + [CH2]P(C)(C)=O,74.8
C-P,[CH2]CC=C + C[P](C)=O,85.1
C-P,C=CCC[P](C)=O + [CH3],86.5
C-H,[CH]=CCCP(C)(C)=O + [H],110.9
C-H,C=[C]CCP(C)(C)=O + [H],107.9
C-H,C=C[CH]CP(C)(C)=O + [H],83.7
C-H,C=CC[CH]P(C)(C)=O + [H],98.8
C-H,[CH2]P(C)(=O)CCC=C + [H],102.9

CC=NC

bond,radicals formed,enthalpy of homolysis (kcal/mol)
C-C,[CH3] + [CH]=NC,90.7
C-N,CC=[N] + [CH3],74.2
C-H,[CH2]C=NC + [H],90.9
C-H,C[C]=NC + [H],96.8
C-H,[CH2]N=CC + [H],89.1

CC(=O)CC(C)C(C)C

bond,radicals formed,enthalpy of homolysis (kcal/mol)
C-C,[CH3] + CC(C)C(C)C[C]=O,84.3
C-C,C[C]=O + [CH2]C(C)C(C)C,83.4
C-C,[CH2]C(C)=O + C[CH]C(C)C,81.6
C-C,CC(=O)C[CH]C(C)C + [CH3],87.6
C-C,C[CH]CC(C)=O + C[CH]C,84.9
C-C,C[CH]C(C)CC(C)=O + [CH3],87.1
C-H,[CH2]C(=O)CC(C)C(C)C + [H],96.8
C-H,CC(=O)[CH]C(C)C(C)C + [H],91.2
C-H,C[C](CC(C)=O)C(C)C + [H],97.0
C-H,[CH2]C(CC(C)=O)C(C)C + [H],101.6
C-H,C[C](C)C(C)CC(C)=O + [H],96.5
C-H,[CH2]C(C)C(C)CC(C)=O + [H],101.1

CC#CC(=N)CCN

bond,radicals formed,enthalpy of homolysis (kcal/mol)
C-C,[CH3] + [C]#CC(=N)CCN,126.0
C-C,[C]#CC + N=[C]CCN,123.2
C-C,CC#C[C]=N + [CH2]CN,87.9
C-C,[CH2]C(=N)C#CC + [CH2]N,74.9
C-N,[CH2]CC(=N)C#CC + [NH2],87.1
C-H,[CH2]C#CC(=N)CCN + [H],89.6
N-H,CC#CC(=[N])CCN + [H],93.5
C-H,CC#CC(=N)[CH]CN + [H],91.7
C-H,CC#CC(=N)C[CH]N + [H],92.3
N-H,CC#CC(=N)CC[NH] + [H],100.9

FC(F)(F)CC=NCS

bond,radicals formed,enthalpy of homolysis (kcal/mol)
C-F,[F] + F[C](F)CC=NCS,127.5
C-C,F[C](F)F + [CH2]C=NCS,88.1
C-C,[CH2]C(F)(F)F + [CH]=NCS,92.5
C-N,[N]=CCC(F)(F)F + [CH2]S,69.7
C-S,[CH2]N=CCC(F)(F)F + [SH],62.1
C-H,FC(F)(F)[CH]C=NCS + [H],91.9
C-H,FC(F)(F)C[C]=NCS + [H],98.8
C-H,FC(F)(F)CC=N[CH]S + [H],81.7
S-H,FC(F)(F)CC=NC[S] + [H],87.5

Oc1nc(C(F)F)no1

bond,radicals formed,enthalpy of homolysis (kcal/mol)
C-O,[OH] + FC(F)c1n[c]on1,124.0
C-C,Oc1n[c]no1 + F[CH]F,108.9
C-F,Oc1nc([CH]F)no1 + [F],109.0
O-H,[O]c1nc(C(F)F)no1 + [H],91.9
C-H,Oc1nc([C](F)F)no1 + [H],103.4